## Computed geometry (gas phase, Å, at the energy minimum)

15
C4H8FNO
H 1.766 0.971 1.165
H -2.402 -1.127 -0.577
H -0.991 0.223 -1.869
H 0.611 1.676 -0.864
N -1.966 -0.321 -0.150
C 1.277 -0.839 0.032
O 0.207 -1.081 -0.875
C -0.747 -0.000 -0.833
H -0.665 1.833 0.361
C 0.909 0.401 0.816
H -1.783 -0.541 0.820
H 1.410 -1.695 0.692
C -0.001 1.137 -0.142
H 2.200 -0.671 -0.529
F 0.177 0.033 1.951
SMILES: N[C@H]1C[C@@H](F)CO1